Computed reaction energies (isolated molecules, 298.15 K, machine-learned potential, ±0.6 kcal/mol)

| reaction | type | reaction enthalpy (kcal/mol) | Gibbs energy of reaction (kcal/mol) | log10 K |
| --- | --- | --- | --- | --- |
| N#CCSC(Cl)Br + Cl (hydrogen chloride) -> N#CCSCBr + ClCl (chlorine) | reverse of the chlorination of a saturated carbon | 22.9 | 22.4 | -16.4 |
| N#CCSCN + Br (hydrogen bromide) -> N#CCSCBr + N (ammonia) | reverse of the exchange of bromine for amino | -2.1 | -2.5 | 1.9 |
| C#N (hydrogen cyanide) + CCSCBr -> N#CCSCBr + C (methane) | reverse of the exchange of groups with methane | -6.4 | -5.8 | 4.3 |
| NC(=O)CSCBr -> N#CCSCBr + O (water) | reverse of the addition of water to the C≡N bond | 19.3 | 8.0 | -5.9 |
| N#CCSCCl + Br (hydrogen bromide) -> N#CCSCBr + Cl (hydrogen chloride) | reverse of the exchange of bromine for chlorine | -2.4 | -2.3 | 1.7 |
| N#CC(Cl)SCBr + Cl (hydrogen chloride) -> N#CCSCBr + ClCl (chlorine) | reverse of the chlorination of a saturated carbon | 21.4 | 20.9 | -15.3 |
| N#CCS(=O)CBr + O (water) -> N#CCSCBr + OO (hydrogen peroxide) | reverse of the oxidation of the sulfur atom with hydrogen peroxide | 48.5 | 47.0 | -34.5 |
| CC#N (acetonitrile) + CSCBr -> N#CCSCBr + C (methane) | reverse of the exchange of groups with methane | 1.0 | 2.5 | -1.9 |
| NC(=O)CSCC(=O)O -> N#CCSCC(=O)O + O (water) | reverse of the addition of water to the C≡N bond | 20.6 | 8.7 | -6.4 |
| COC(=O)CSCC#N + O (water) -> N#CCSCC(=O)O + CO (methanol) | reverse of the esterification with methanol | 5.4 | 4.1 | -3.0 |
| CC#N (acetonitrile) + CSCC(=O)O -> N#CCSCC(=O)O + C (methane) | reverse of the exchange of groups with methane | 0.4 | 2.1 | -1.5 |
| N#CC(Cl)SCC(=O)O + Cl (hydrogen chloride) -> N#CCSCC(=O)O + ClCl (chlorine) | reverse of the chlorination of a saturated carbon | 21.7 | 21.1 | -15.5 |
| CSCC#N + O=C=O (carbon dioxide) -> N#CCSCC(=O)O | reverse of the loss of carbon dioxide | 8.2 | 19.2 | -14.0 |
| CC(=O)O (acetic acid) + CSCC#N -> N#CCSCC(=O)O + C (methane) | reverse of the exchange of groups with methane | -0.9 | 2.1 | -1.5 |
| CNC(=O)CSCC#N + O (water) -> N#CCSCC(=O)O + CN (methylamine) | reverse of the condensation of the acid with methylamine | 7.9 | 7.4 | -5.4 |
| N#CCSC(Cl)C(=O)O + Cl (hydrogen chloride) -> N#CCSCC(=O)O + ClCl (chlorine) | reverse of the chlorination of a saturated carbon | 22.8 | 22.1 | -16.2 |
| N#CC(Cl)SCC(N)=O + Cl (hydrogen chloride) -> N#CCSCC(N)=O + ClCl (chlorine) | reverse of the chlorination of a saturated carbon | 22.3 | 21.7 | -15.9 |
| N#CCS(=O)CC(N)=O + O (water) -> N#CCSCC(N)=O + OO (hydrogen peroxide) | reverse of the oxidation of the sulfur atom with hydrogen peroxide | 52.1 | 50.2 | -36.8 |
| N (ammonia) + N#CCSCC(=O)O -> N#CCSCC(N)=O + O (water) | reverse of the hydrolysis of the C(=O)-N bond | -1.7 | -2.0 | 1.5 |
| CC#N (acetonitrile) + CSCC(N)=O -> N#CCSCC(N)=O + C (methane) | reverse of the exchange of groups with methane | 1.8 | 3.3 | -2.4 |
| C#N (hydrogen cyanide) + CCSCC(N)=O -> N#CCSCC(N)=O + C (methane) | reverse of the exchange of groups with methane | -5.6 | -5.3 | 3.9 |
| N#CCSC(Cl)C(N)=O + Cl (hydrogen chloride) -> N#CCSCC(N)=O + ClCl (chlorine) | reverse of the chlorination of a saturated carbon | 25.7 | 24.9 | -18.3 |
| NC(=O)CSCC(N)=O -> N#CCSCC(N)=O + O (water) | reverse of the addition of water to the C≡N bond | 22.2 | 10.0 | -7.3 |
| CN=CCSCC#N + O (water) -> N#CCSCC=O + CN (methylamine) | reverse of the imine formation with methylamine | 6.5 | 5.2 | -3.8 |
| COC(O)CSCC#N -> N#CCSCC=O + CO (methanol) | reverse of the addition of methanol to the carbonyl group | 15.0 | 1.8 | -1.3 |
| N#CCSCC=NO + O (water) -> N#CCSCC=O + NO (hydroxylamine) | reverse of the oxime formation | 13.9 | 12.5 | -9.2 |
| N#CCS(=O)CC=O + O (water) -> N#CCSCC=O + OO (hydrogen peroxide) | reverse of the oxidation of the sulfur atom with hydrogen peroxide | 48.6 | 47.3 | -34.7 |
| N#CCSCCO -> N#CCSCC=O + [H][H] (hydrogen) | reverse of the hydrogenation of the C=O bond | 18.7 | 9.7 | -7.1 |
| N#CCSCC(O)C#N -> N#CCSCC=O + C#N (hydrogen cyanide) | reverse of the addition of hydrogen cyanide to the carbonyl group | 14.1 | 2.6 | -1.9 |
| N#CCSCC(O)O -> N#CCSCC=O + O (water) | reverse of the hydration of the carbonyl group | 10.0 | -1.9 | 1.4 |
| N#CCSC(Cl)C=O + Cl (hydrogen chloride) -> N#CCSCC=O + ClCl (chlorine) | reverse of the chlorination of a saturated carbon | 24.9 | 24.4 | -17.9 |